Calculated electron affinities of radicals (gas phase, 298.15 K, machine-learned potential, ±2 kJ/mol)

radical	anion	electron affinity (kJ/mol)
COCC[C](C)C=O	COCC[C-](C)C=O	157
COc1ccc(C[C](C=O)C(C)(C)C)cc1	COc1ccc(C[C-](C=O)C(C)(C)C)cc1	182
COCC[C](C=O)COC	COCC[C-](C=O)COC	185
COc1ccc([C](C=O)CC2CCC2)cc1	COc1ccc([C-](C=O)CC2CCC2)cc1	188
[CH2]S(=O)C(C=O)Cc1ccc(OC)cc1	[CH2-]S(=O)C(C=O)Cc1ccc(OC)cc1	212
COc1ccc([C](C=O)CCCO)cc1	COc1ccc([C-](C=O)CCCO)cc1	220
CP(C)C([CH]S(C)(=O)=O)C=O	CP(C)C(C=O)[CH-]S(C)(=O)=O	231
COc1ccc(C(C=O)CCC[O])cc1	COc1ccc(C(C=O)CCC[O-])cc1	235
[CH2]S(=O)(=O)CC(C=O)P(C)C	[CH2-]S(=O)(=O)CC(C=O)P(C)C	243
CP(C)[C](C=O)CS(C)(=O)=O	CP(C)[C-](C=O)CS(C)(=O)=O	262
COc1ccc(C[C](C=O)S(C)=O)cc1	COc1ccc(C[C-](C=O)S(C)=O)cc1	276
CP(C)C[C](C=O)C=O	CP(C)C[C-](C=O)C=O	278